# Reaction enthalpies from bond strengths, calculated (isolated molecules, 298.15 K, bond dissociation enthalpies in kJ/mol, ±3 kJ/mol)

CS(=O)(=O)CNS(=O)(=O)CS(C)(=O)=O + CCl → CS(C)(=O)=O + CS(=O)(=O)CS(=O)(=O)NCCl: ΔH -19.0 kJ/mol
  broken: S-C in CS(=O)(=O)CNS(=O)(=O)CS(C)(=O)=O 272.0, C-Cl in CCl 349.7
  formed: S-C in CS(C)(=O)=O 302.3, C-Cl in CS(=O)(=O)CS(=O)(=O)NCCl 338.4